Bond dissociation enthalpy by substituent (calculated, isolated molecules, 298.15 K, ±2 kJ/mol):

substituent: molecule; product; bond dissociation enthalpy (kJ/mol)
bromo: C=CCCCCBr; C=CCC[CH]CBr + [H]; 401.9
2-hydroxyethyl: C=CCCCCCCO; C=CCC[CH]CCCO + [H]; 409.1
carbamoyl: C=CCCCCC(N)=O; C=CCC[CH]CC(N)=O + [H]; 412.4
formyl: C=CCCCCC=O; C=CCC[CH]CC=O + [H]; 413.8
ethyl: C=CCCCCCC; C=CCC[CH]CCC + [H]; 414.1
amino: C=CCCCCN; C=CCC[CH]CN + [H]; 415.1
carboxy: C=CCCCCC(=O)O; C=CCC[CH]CC(=O)O + [H]; 417.2
trifluoromethoxy: C=CCCCCOC(F)(F)F; C=CCC[CH]COC(F)(F)F + [H]; 418.5

isopropyl: CC(=O)Nc1ccc2ccc(C(C)C)cc2n1; CC(=O)Nc1ccc2[c]cc(C(C)C)cc2n1 + [H]; 471.5
dimethylamino: CC(=O)Nc1ccc2ccc(N(C)C)cc2n1; CC(=O)Nc1ccc2[c]cc(N(C)C)cc2n1 + [H]; 471.6
aminomethyl: CC(=O)Nc1ccc2ccc(CN)cc2n1; CC(=O)Nc1ccc2[c]cc(CN)cc2n1 + [H]; 471.7
methyl: CC(=O)Nc1ccc2ccc(C)cc2n1; CC(=O)Nc1ccc2[c]cc(C)cc2n1 + [H]; 472.0
ethynyl: C#Cc1ccc2ccc(NC(C)=O)nc2c1; C#Cc1c[c]c2ccc(NC(C)=O)nc2c1 + [H]; 473.4
chloro: CC(=O)Nc1ccc2ccc(Cl)cc2n1; CC(=O)Nc1ccc2[c]cc(Cl)cc2n1 + [H]; 473.6
methylsulfonyl: CC(=O)Nc1ccc2ccc(S(C)(=O)=O)cc2n1; CC(=O)Nc1ccc2[c]cc(S(C)(=O)=O)cc2n1 + [H]; 473.9
fluoro: CC(=O)Nc1ccc2ccc(F)cc2n1; CC(=O)Nc1ccc2[c]cc(F)cc2n1 + [H]; 474.4